**Reaction enthalpies from bond strengths, calculated (isolated molecules, 298.15 K, bond dissociation enthalpies in kcal/mol, ±0.5 kcal/mol)**

CC(C)(C)C1COC(N)C1 + CCl → CC1COC(N)C1 + CC(C)(C)Cl; broken C-C in CC(C)(C)C1COC(N)C1 83.3, C-Cl in CCl 83.6; formed C-C in CC1COC(N)C1 87.9, C-Cl in CC(C)(C)Cl 85.4; ΔH 166.9 - 173.3 = -6.4 kcal/mol

NC1CCCC(N[N+](=O)[O-])C1 + Cl → NC1CCCC(N[N+](=O)[O-])C1Cl + [H][H]; broken C-H in NC1CCCC(N[N+](=O)[O-])C1 100.6, Cl-H in Cl 103.0; formed C-Cl in NC1CCCC(N[N+](=O)[O-])C1Cl 87.2, H-H in [H][H] 104.1; ΔH 203.6 - 191.3 = 12.3 kcal/mol

CC(C)(C)C1CC(c2ccccc2)OC1=O + F → CC(C)(C)F + O=C1CCC(c2ccccc2)O1; broken C-C in CC(C)(C)C1CC(c2ccccc2)OC1=O 82.1, F-H in F 136.3; formed C-F in CC(C)(C)F 116.8, C-H in O=C1CCC(c2ccccc2)O1 95.5; ΔH 218.4 - 212.3 = 6.1 kcal/mol